Deprotonation enthalpies of OCC=CC1CCC1 (computed, isolated molecules, 298.15 K, ±0.02 eV)

ion formed,atom,deprotonation enthalpy (eV)
[O-]CC=CC1CCC1,O,16.179